# Geometry (calculated, isolated molecules, Å, at the energy minimum)

23
C7H12O3S
H -0.0626 -1.1926 -1.6131
O -0.2572 0.8693 -1.6668
O -0.0007 -2.1549 -1.5723
H -1.6227 0.3371 2.0742
H -1.8946 0.2465 0.3169
H 2.0063 -0.1418 0.8449
C -0.8289 -2.6209 -0.5330
H -0.9094 -2.7480 1.6150
H 0.7286 -2.8193 0.9402
C -0.2428 -2.3324 0.8555
C 0.0572 1.2080 0.9064
H 2.2690 1.8401 -0.9727
C 0.9380 -0.0149 0.9437
H 1.7183 3.3941 -0.2523
C -0.0941 -0.8693 1.0232
C 1.5244 2.6308 -1.0007
H 1.4823 3.0751 -1.9923
C -1.1421 0.2258 1.1043
H -1.8322 -2.1888 -0.6043
S -0.0717 1.9348 -0.7147
O -1.0286 3.0009 -0.6600
H -0.9213 -3.6971 -0.6660
H 0.1849 2.0176 1.6238

Structure: CS(=O)(=O)[C@@H]1C=C(CCO)C1

18
C5H7NO4S
O 1.7551 -2.1632 0.3433
C -0.5562 0.9043 -1.4500
N -0.7565 1.9920 -2.3709
C 0.0099 -0.2939 -1.6019
H -0.4068 1.4393 0.6681
H 0.0865 -0.2204 2.7447
C -0.2867 -0.6485 -0.1583
H -0.9454 -1.5019 -0.0036
O -1.3206 2.9827 -1.9233
H 0.4988 -0.8201 -2.4038
H 1.4825 -1.2878 3.0472
H -1.9996 0.7592 0.2049
O 1.9810 0.2814 0.7383
O -0.3573 1.8437 -3.5159
C -0.9338 0.7701 -0.0075
H -0.0512 -1.9935 2.4714
C 0.6004 -1.1252 2.4321
S 1.2001 -0.9184 0.7849

Structure: CS(=O)(=O)[C@@H]1C=C([N+](=O)[O-])C1

19
C5H10O2SSi
H -1.7014 -3.1372 1.2032
H 1.0770 -0.2785 -1.3455
C -1.2293 -0.0134 0.3498
H -1.3091 1.6067 -1.1753
C 1.5840 1.2289 1.1324
H -1.4344 -3.5803 -1.1574
H 2.1105 0.4819 0.5457
S 0.5096 2.1727 0.0940
H 2.2888 1.9542 1.5327
O 1.2915 2.7124 -0.9806
C -0.0110 -0.2347 -1.3370
O -0.2537 3.0445 0.9401
Si -0.8489 -2.9148 0.0214
C -0.7153 -1.0900 -0.2805
H -1.8665 0.1147 1.2136
H -0.3751 -0.3544 -2.3556
H 0.4942 -3.4780 0.2605
C -0.6204 0.9898 -0.5956
H 1.0094 0.7756 1.9339

Structure: CS(=O)(=O)[C@@H]1C=C([SiH3])C1

29
C12H11F3O2S
C -2.6718 -2.2672 1.1399
F -4.9695 -2.3861 1.6330
C 0.6986 0.0580 0.0429
F -4.0570 -4.1285 0.7517
H -1.5110 0.9039 1.2872
C 2.9025 3.7013 -1.6413
O 3.7033 1.4468 -2.6644
C -0.4533 -0.7476 0.4154
C -3.8403 -3.0991 1.5765
H 3.8289 3.7414 -1.0755
C -0.4991 -2.1160 0.1273
O 1.2815 1.9982 -2.7410
C 0.9773 1.5347 0.2457
S 2.5398 2.0216 -2.0537
C -1.5352 -0.1546 1.0672
C -2.6430 -0.9094 1.4299
C 1.8715 -0.1851 -0.5727
H 0.3189 2.2076 -0.3023
C -1.5996 -2.8735 0.4882
H 2.0713 4.1194 -1.0800
C 2.3348 1.2455 -0.4655
H 1.0811 1.8605 1.2801
H 3.2435 1.4319 0.1070
H -1.6341 -3.9288 0.2616
H 0.3310 -2.5829 -0.3844
F -3.6463 -3.6164 2.7991
H 2.3418 -1.0517 -1.0110
H 3.0154 4.2216 -2.5895
H -3.4810 -0.4455 1.9286

Structure: CS(=O)(=O)[C@@H]1C=C(c2ccc(C(F)(F)F)cc2)C1